Conformers of CC(=O)NCC(C)(C)C(C)(C)C, computed (isolated molecules, atoms numbered as in the SMILES, hydrogens last, ±0.1 kcal/mol)

| conformer | shape | energy above the lowest (kcal/mol) |
| --- | --- | --- |
| 1 | C1-C2-N4-C5 179°; C2-N4-C5-C6 102°; N4-C5-C6-C7 69°; C5-C6-C9-C10 75° | 0.00 |
| 2 | C1-C2-N4-C5 -179°; C2-N4-C5-C6 -107°; N4-C5-C6-C7 64°; C5-C6-C9-C10 -166° | 0.06 |
| 3 | C1-C2-N4-C5 179°; C2-N4-C5-C6 -102°; N4-C5-C6-C7 156°; C5-C6-C9-C10 -72° | 0.50 |
| 4 | C1-C2-N4-C5 -179°; C2-N4-C5-C6 -126°; N4-C5-C6-C7 -44°; C5-C6-C9-C10 -50° | 0.78 |
| 5 | C1-C2-N4-C5 -175°; C2-N4-C5-C6 -125°; N4-C5-C6-C7 -174°; C5-C6-C9-C10 43° | 1.09 |